**Bond strengths of C=CCCCCN(C)C, computed (gas phase, 298.15 K, machine-learned potential, ±2 kJ/mol)**

bond: radicals formed; bond dissociation enthalpy (kJ/mol)
- C-C: [CH]=C (vinyl radical) + [CH2]CCCN(C)C; 420
- C-C: [CH2]C=C (allyl radical) + [CH2]CCN(C)C; 312
- C-C: [CH2]CC=C + [CH2]CN(C)C; 373
- C-C: [CH2]CCC=C + [CH2]N(C)C; 339
- C-N: [CH2]CCCC=C + C[N]C; 332
- C-N: C=CCCCC[N]C + [CH3] (methyl radical); 326
- C-H: [CH]=CCCCCN(C)C + [H] (hydrogen atom); 466
- C-H: C=[C]CCCCN(C)C + [H] (hydrogen atom); 450
- C-H: C=C[CH]CCCN(C)C + [H] (hydrogen atom); 357
- C-H: C=CC[CH]CCN(C)C + [H] (hydrogen atom); 416
- C-H: C=CCC[CH]CN(C)C + [H] (hydrogen atom); 412
- C-H: C=CCCC[CH]N(C)C + [H] (hydrogen atom); 386
- C-H: [CH2]N(C)CCCCC=C + [H] (hydrogen atom); 389